# Acidities, computed (gas phase, 298.15 K, ±2 kJ/mol)

## O=CCC(=O)S

ion formed: atom | deprotonation enthalpy (kJ/mol)
- O=CCC(=O)[S-]: S | 1366
- O=C[CH-]C(=O)S: C | 1373

## C#CCC(O)C=CC(=O)CC(C)=O

- C#CCC(O)C=CC(=O)[CH-]C(C)=O: C | 1415
- C#CCC([O-])C=CC(=O)CC(C)=O: O | 1483
- C#CCC(O)C=CC(=O)CC([CH2-])=O: C | 1487
- [C-]#CCC(O)C=CC(=O)CC(C)=O: C | 1526

## CCC(O)C(O)c1ccccc1

- CCC(O)C([O-])c1ccccc1: O | 1488
- CCC([O-])C(O)c1ccccc1: O | 1489

## CSCC(=O)OCc1ccccc1

- CS[CH-]C(=O)OCc1ccccc1: C | 1491